**Conformers (computed, gas phase, atoms numbered as in the SMILES, hydrogens last, ±0.1 kcal/mol)**

Cc1cc(C[C@@H](O)S(=O)(=O)N[C@H]2CC[C@H](C)N2)ccc1S

conformer	shape	energy above the lowest (kcal/mol)
1	C3-C4-C5-C6 93°; C4-C5-C6-O7 68°; C5-C6-O7-H29 177°; C5-C6-S8-O9 67°; C6-S8-N11-C12 81°; hydrogen bond O7-H···N17 1.83 Å	0.00
2	C3-C4-C5-C6 95°; C4-C5-C6-O7 71°; C5-C6-O7-H29 -165°; C5-C6-S8-O9 -42°; C6-S8-N11-C12 -62°; hydrogen bond O7-H···N17 1.92 Å	1.25
3	C3-C4-C5-C6 106°; C4-C5-C6-O7 70°; C5-C6-O7-H29 75°; C5-C6-S8-O9 55°; C6-S8-N11-C12 -89°; hydrogen bond O7-H···N17 1.82 Å	2.48
4	C3-C4-C5-C6 -82°; C4-C5-C6-O7 70°; C5-C6-O7-H29 177°; C5-C6-S8-O9 63°; C6-S8-N11-C12 110°	3.74
5	C3-C4-C5-C6 79°; C4-C5-C6-O7 59°; C5-C6-O7-H29 -34°; C5-C6-S8-O9 -60°; C6-S8-N11-C12 -68°	3.97

Cc1cc(CCC[C@@H]2CCCNCC2)[nH]c1OCCl

conformer	shape	energy above the lowest (kcal/mol)
1	C3-C4-C5-C6 123°; C4-C5-C6-C7 -62°; C5-C6-C7-C8 171°; C6-C7-C8-C9 55°; N15-C16-O17-C18 95°	0.00
2	C3-C4-C5-C6 -120°; C4-C5-C6-C7 53°; C5-C6-C7-C8 59°; C6-C7-C8-C9 -177°; N15-C16-O17-C18 -93°	0.18
3	C3-C4-C5-C6 -122°; C4-C5-C6-C7 61°; C5-C6-C7-C8 -172°; C6-C7-C8-C9 62°; N15-C16-O17-C18 -94°	0.61
4	C3-C4-C5-C6 121°; C4-C5-C6-C7 -61°; C5-C6-C7-C8 173°; C6-C7-C8-C9 -74°; N15-C16-O17-C18 -86°	0.61
5	C3-C4-C5-C6 -114°; C4-C5-C6-C7 179°; C5-C6-C7-C8 -69°; C6-C7-C8-C9 -69°; N15-C16-O17-C18 -88°	1.98

Cc1cc(CCO)c(CCO)c(Cl)c1Oc1nnc[nH]1

conformer	shape	energy above the lowest (kcal/mol)
1	C3-C4-C5-C6 61°; C4-C5-C6-O7 58°; C5-C6-O7-H29 -176°; C4-C8-C9-C10 94°; C8-C9-C10-O11 -80°; hydrogen bond O11-H···O7 1.87 Å	0.00
2	C3-C4-C5-C6 92°; C4-C5-C6-O7 -62°; C5-C6-O7-H29 61°; C4-C8-C9-C10 -91°; C8-C9-C10-O11 178°	0.84
3	C3-C4-C5-C6 69°; C4-C5-C6-O7 70°; C5-C6-O7-H29 -61°; C4-C8-C9-C10 106°; C8-C9-C10-O11 -60°; hydrogen bond O7-H···O11 2.20 Å; hydrogen bond O11-H···O7 2.25 Å	0.86
4	C3-C4-C5-C6 63°; C4-C5-C6-O7 51°; C5-C6-O7-H29 40°; C4-C8-C9-C10 99°; C8-C9-C10-O11 -73°; hydrogen bond O7-H···O11 1.87 Å	2.30
5	C3-C4-C5-C6 5°; C4-C5-C6-O7 180°; C5-C6-O7-H29 -178°; C4-C8-C9-C10 98°; C8-C9-C10-O11 -58°	2.38